**Effects of one substituent, calculated (gas phase, 298.15 K, from a machine-learned potential, ±3 kJ/mol)**

**Deprotonation enthalpy**

substituent	molecule	product	deprotonation enthalpy (kJ/mol)
4-methylphenyl	Cc1ccc(C(=O)CC(=O)O)cc1	Cc1ccc(C(=O)[CH-]C(=O)O)cc1	1374
4-methoxyphenyl	COc1ccc(C(=O)CC(=O)O)cc1	COc1ccc(C(=O)[CH-]C(=O)O)cc1	1378
propargyl	C#CCC(=O)CC(=O)O	C#CCC(=O)[CH-]C(=O)O	1372
cyanomethyl	N#CCC(=O)CC(=O)O	N#CCC(=O)[CH-]C(=O)O	1341
H	O=CCC(=O)O	O=C[CH-]C(=O)O	1372
hydroxymethyl	O=C(O)CC(=O)CO	O=C(O)[CH-]C(=O)CO	1354
2-hydroxyethyl	O=C(O)CC(=O)CCO	O=C(O)[CH-]C(=O)CCO	1351
acetamido	CC(=O)NC(=O)CC(=O)O	CC(=O)NC(=O)[CH-]C(=O)O	1368
acetoxy	CC(=O)OC(=O)CC(=O)O	CC(=O)OC(=O)[CH-]C(=O)O	1366
propynyl	CC#CC(=O)CC(=O)O	CC#CC(=O)[CH-]C(=O)O	1368
mercapto	O=C(O)CC(=O)S	O=C(O)[CH-]C(=O)S	1360
methylsulfinyl	CS(=O)C(=O)CC(=O)O	CS(=O)C(=O)[CH-]C(=O)O	1333

**Hydrolysis of the C(=O)-N bond with O**

substituent	molecule	product	reaction enthalpy (kJ/mol)
amino	CN(Cc1ccc(N)cc1)C(=O)CN	CNCc1ccc(N)cc1 + NCC(=O)O	28
chloro	CN(Cc1ccc(N)cc1)C(=O)CCl	CNCc1ccc(N)cc1 + O=C(O)CCl	37
nitro	CN(Cc1ccc(N)cc1)C(=O)C[N+](=O)[O-]	CNCc1ccc(N)cc1 + O=C(O)C[N+](=O)[O-]	41
ethyl	CCCC(=O)N(C)Cc1ccc(N)cc1	CCCC(=O)O + CNCc1ccc(N)cc1	26
vinyl	C=CCC(=O)N(C)Cc1ccc(N)cc1	C=CCC(=O)O + CNCc1ccc(N)cc1	30
H	CC(=O)N(C)Cc1ccc(N)cc1	CC(=O)O + CNCc1ccc(N)cc1	27
mercapto	CN(Cc1ccc(N)cc1)C(=O)CS	CNCc1ccc(N)cc1 + O=C(O)CS	34